**Effects of one substituent, calculated (gas phase, 298.15 K, machine-learned potential, ±2 kJ/mol)**

Bond dissociation enthalpy

substituent,molecule,product,bond dissociation enthalpy (kJ/mol)
2-oxopropyl,CC(=O)CC#CCC(N)=O,CC(=O)CC#C[CH]C(N)=O + [H],362.7
oxiranyl,NC(=O)CC#CC1CO1,NC(=O)[CH]C#CC1CO1 + [H],360.2
allyl,C=CCC#CCC(N)=O,C=CCC#C[CH]C(N)=O + [H],359.5
2-hydroxyethyl,NC(=O)CC#CCCO,NC(=O)[CH]C#CCCO + [H],361.0
carboxymethyl,NC(=O)CC#CCC(=O)O,NC(=O)[CH]C#CCC(=O)O + [H],363.5
carbamoyl,NC(=O)C#CCC(N)=O,NC(=O)C#C[CH]C(N)=O + [H],362.0
methylsulfinyl,CS(=O)C#CCC(N)=O,CS(=O)C#C[CH]C(N)=O + [H],360.4
4-methylphenyl,Cc1ccc(C#CCC(N)=O)cc1,Cc1ccc(C#C[CH]C(N)=O)cc1 + [H],349.3
H,C#CCC(N)=O,C#C[CH]C(N)=O + [H],362.9
acetamido,CC(=O)NC#CCC(N)=O,CC(=O)NC#C[CH]C(N)=O + [H],356.0
cyanomethyl,N#CCC#CCC(N)=O,N#CCC#C[CH]C(N)=O + [H],364.0
fluoromethyl,NC(=O)CC#CCF,NC(=O)[CH]C#CCF + [H],362.2

substituent,molecule,product,bond dissociation enthalpy (kJ/mol)
aminomethyl,NCCNCC1CC1,[NH]CCN + [CH2]C1CC1,333.5
benzyl,c1ccc(CCNCC2CC2)cc1,[NH]CCc1ccccc1 + [CH2]C1CC1,339.9
amino,NCNCC1CC1,[NH]CN + [CH2]C1CC1,332.6
formyl,O=CCNCC1CC1,[NH]CC=O + [CH2]C1CC1,338.2
hydroxy,OCNCC1CC1,[NH]CO + [CH2]C1CC1,339.4
methoxycarbonyl,COC(=O)CNCC1CC1,COC(=O)C[NH] + [CH2]C1CC1,339.4
isopropyl,CC(C)CNCC1CC1,CC(C)C[NH] + [CH2]C1CC1,333.2
methoxy,COCNCC1CC1,COC[NH] + [CH2]C1CC1,344.0
phenyl,c1ccc(CNCC2CC2)cc1,[NH]Cc1ccccc1 + [CH2]C1CC1,338.7
ethyl,CCCNCC1CC1,CCC[NH] + [CH2]C1CC1,333.6
cyano,N#CCNCC1CC1,N#CC[NH] + [CH2]C1CC1,350.4
vinyl,C=CCNCC1CC1,C=CC[NH] + [CH2]C1CC1,338.3
nitro,O=[N+]([O-])CNCC1CC1,[NH]C[N+](=O)[O-] + [CH2]C1CC1,353.0
H,CNCC1CC1,C[NH] + [CH2]C1CC1,335.1
acetyl,CC(=O)CNCC1CC1,CC(=O)C[NH] + [CH2]C1CC1,337.6
dimethylamino,CN(C)CNCC1CC1,CN(C)C[NH] + [CH2]C1CC1,337.2
acetoxy,CC(=O)OCNCC1CC1,CC(=O)OC[NH] + [CH2]C1CC1,355.4
mercapto,SCNCC1CC1,[NH]CS + [CH2]C1CC1,341.6
methylsulfonyl,CS(=O)(=O)CNCC1CC1,CS(=O)(=O)C[NH] + [CH2]C1CC1,342.1
bromo,BrCNCC1CC1,[NH]CBr + [CH2]C1CC1,360.1
trifluoromethyl,FC(F)(F)CNCC1CC1,[NH]CC(F)(F)F + [CH2]C1CC1,343.7
cyclopropyl,C1CC1CNCC1CC1,[CH2]C1CC1 + [NH]CC1CC1,336.5
chloro,ClCNCC1CC1,[NH]CCl + [CH2]C1CC1,356.0
hydroxymethyl,OCCNCC1CC1,[NH]CCO + [CH2]C1CC1,337.5
acetamido,CC(=O)NCNCC1CC1,CC(=O)NC[NH] + [CH2]C1CC1,339.5
fluoro,FCNCC1CC1,[NH]CF + [CH2]C1CC1,350.8
ethynyl,C#CCNCC1CC1,C#CC[NH] + [CH2]C1CC1,343.2
carboxy,O=C(O)CNCC1CC1,[NH]CC(=O)O + [CH2]C1CC1,338.9
methylthio,CSCNCC1CC1,CSC[NH] + [CH2]C1CC1,336.4
carbamoyl,NC(=O)CNCC1CC1,[NH]CC(N)=O + [CH2]C1CC1,336.4
tert-butyl,CC(C)(C)CNCC1CC1,CC(C)(C)C[NH] + [CH2]C1CC1,332.3
methyl,CCNCC1CC1,CC[NH] + [CH2]C1CC1,335.2

Hydrogenation of the C=O bond with [H][H]

substituent,molecule,product,reaction enthalpy (kJ/mol)
nitro,O=C(C[N+](=O)[O-])c1cccc(S)c1,O=[N+]([O-])CC(O)c1cccc(S)c1,-76.2
chloro,O=C(CCl)c1cccc(S)c1,OC(CCl)c1cccc(S)c1,-73.1
ethyl,CCCC(=O)c1cccc(S)c1,CCCC(O)c1cccc(S)c1,-52.5
vinyl,C=CCC(=O)c1cccc(S)c1,C=CCC(O)c1cccc(S)c1,-56.5
phenyl,O=C(Cc1ccccc1)c1cccc(S)c1,OC(Cc1ccccc1)c1cccc(S)c1,-60.8
methyl,CCC(=O)c1cccc(S)c1,CCC(O)c1cccc(S)c1,-52.0
cyclopropyl,O=C(CC1CC1)c1cccc(S)c1,OC(CC1CC1)c1cccc(S)c1,-57.0
trifluoromethyl,O=C(CC(F)(F)F)c1cccc(S)c1,OC(CC(F)(F)F)c1cccc(S)c1,-65.0
acetamido,CC(=O)NCC(=O)c1cccc(S)c1,CC(=O)NCC(O)c1cccc(S)c1,-61.7
dimethylamino,CN(C)CC(=O)c1cccc(S)c1,CN(C)CC(O)c1cccc(S)c1,-69.4
fluoro,O=C(CF)c1cccc(S)c1,OC(CF)c1cccc(S)c1,-75.3
methylthio,CSCC(=O)c1cccc(S)c1,CSCC(O)c1cccc(S)c1,-61.1
ethynyl,C#CCC(=O)c1cccc(S)c1,C#CCC(O)c1cccc(S)c1,-64.6
mercapto,O=C(CS)c1cccc(S)c1,OC(CS)c1cccc(S)c1,-64.5
amino,NCC(=O)c1cccc(S)c1,NCC(O)c1cccc(S)c1,-61.5
H,CC(=O)c1cccc(S)c1,CC(O)c1cccc(S)c1,-51.9
benzyl,O=C(CCc1ccccc1)c1cccc(S)c1,OC(CCc1ccccc1)c1cccc(S)c1,-53.4
tert-butyl,CC(C)(C)CC(=O)c1cccc(S)c1,CC(C)(C)CC(O)c1cccc(S)c1,-49.7
isopropyl,CC(C)CC(=O)c1cccc(S)c1,CC(C)CC(O)c1cccc(S)c1,-51.6
carboxy,O=C(O)CC(=O)c1cccc(S)c1,O=C(O)CC(O)c1cccc(S)c1,-70.0
hydroxy,O=C(CO)c1cccc(S)c1,OCC(O)c1cccc(S)c1,-52.4
carbamoyl,NC(=O)CC(=O)c1cccc(S)c1,NC(=O)CC(O)c1cccc(S)c1,-62.2
methoxycarbonyl,COC(=O)CC(=O)c1cccc(S)c1,COC(=O)CC(O)c1cccc(S)c1,-66.2
bromo,O=C(CBr)c1cccc(S)c1,OC(CBr)c1cccc(S)c1,-70.4
aminomethyl,NCCC(=O)c1cccc(S)c1,NCCC(O)c1cccc(S)c1,-58.8
methoxy,COCC(=O)c1cccc(S)c1,COCC(O)c1cccc(S)c1,-71.6
acetoxy,CC(=O)OCC(=O)c1cccc(S)c1,CC(=O)OCC(O)c1cccc(S)c1,-63.6
hydroxymethyl,O=C(CCO)c1cccc(S)c1,OCCC(O)c1cccc(S)c1,-50.5
cyano,N#CCC(=O)c1cccc(S)c1,N#CCC(O)c1cccc(S)c1,-66.3
methylsulfonyl,CS(=O)(=O)CC(=O)c1cccc(S)c1,CS(=O)(=O)CC(O)c1cccc(S)c1,-66.3